Bond strengths of CC(c1ccccc1N)N(C(=O)c1ncc[nH]1)C(F)F, calculated (isolated molecules, 298.15 K, machine-learned potential, ±3 kJ/mol)

bond: radicals formed | bond dissociation enthalpy (kJ/mol)
- C-C: methyl radical, [CH3] + Nc1ccccc1[CH]N(C(=O)c1ncc[nH]1)C(F)F | 315.9
- C-N: C[CH]c1ccccc1N + O=C([N]C(F)F)c1ncc[nH]1 | 347.5
- C-H: C[C](c1ccccc1N)N(C(=O)c1ncc[nH]1)C(F)F + hydrogen atom, [H] | 359.8
- N-H: CC(c1ccccc1[NH])N(C(=O)c1ncc[nH]1)C(F)F + hydrogen atom, [H] | 385.6
- C-N: CC([N]C(F)F)c1ccccc1N + O=[C]c1ncc[nH]1 | 392.5
- C-N: CC([N]C(=O)c1ncc[nH]1)c1ccccc1N + F[CH]F | 403.1
- C-C: C[CH]N(C(=O)c1ncc[nH]1)C(F)F + Nc1[c]cccc1 | 406.1
- C-H: [CH2]C(c1ccccc1N)N(C(=O)c1ncc[nH]1)C(F)F + hydrogen atom, [H] | 428.2
- C-H: CC(c1ccccc1N)N([C](F)F)C(=O)c1ncc[nH]1 + hydrogen atom, [H] | 429.4
- N-H: CC(c1ccccc1N)N(C(=O)C1=NC=C[N]1)C(F)F + hydrogen atom, [H] | 434.2
- C-N: CC(c1[c]cccc1)N(C(=O)c1ncc[nH]1)C(F)F + amino radical, [NH2] | 436.9
- C-C: CC(c1ccccc1N)N([C]=O)C(F)F + [c]1ncc[nH]1 | 450.1
- C-H: CC(c1[c]cccc1N)N(C(=O)c1ncc[nH]1)C(F)F + hydrogen atom, [H] | 466.9
- C-H: CC(c1cc[c]cc1N)N(C(=O)c1ncc[nH]1)C(F)F + hydrogen atom, [H] | 470.6
- C-H: CC(c1ccc[c]c1N)N(C(=O)c1ncc[nH]1)C(F)F + hydrogen atom, [H] | 471.7
- C-H: CC(c1c[c]ccc1N)N(C(=O)c1ncc[nH]1)C(F)F + hydrogen atom, [H] | 474.6
- C-F: CC(c1ccccc1N)N([CH]F)C(=O)c1ncc[nH]1 + fluorine atom, [F] | 491.7
- C-H: CC(c1ccccc1N)N(C(=O)c1n[c]c[nH]1)C(F)F + hydrogen atom, [H] | 494.2
- C-H: CC(c1ccccc1N)N(C(=O)c1nc[c][nH]1)C(F)F + hydrogen atom, [H] | 506.3